## Geometry and vibrations (computed, isolated molecules, Å, at the energy minimum)

### FC(F)(F)c1ccc(S)cn1, C6H4F3NS

Vibrational wavenumbers, cm⁻¹: 33, 74, 138, 158, 213, 275, 288, 382, 411, 414, 500, 503, 585, 595, 643, 730, 780, 808, 858, 935, 944, 987, 1038, 1107, 1147, 1155, 1206, 1207, 1270, 1332, 1373, 1412, 1515, 1612, 1629, 2714, 3168, 3193, 3231
Zero-point energy: 2.515 eV
Entropy at 298.15 K (vibrations below 60 cm^-1 counted as 60): 411.2 J/(mol K)
Rotational constants (GHz): 2.880, 0.465, 0.430

15
C6H4F3NS
C -1.385 -1.028 -0.184
F 1.893 2.114 1.533
H -3.701 -1.141 -0.193
C -1.504 0.329 0.136
C 1.884 1.598 0.303
F 1.797 2.612 -0.557
F 3.071 1.008 0.109
S -2.773 -2.085 -0.381
C 0.988 -0.711 -0.192
H -2.481 0.774 0.276
H 1.994 -1.080 -0.313
N -0.464 1.137 0.286
C -0.106 -1.551 -0.348
C 0.752 0.618 0.121
H 0.035 -2.594 -0.596

### C[C@H]1C[C@H](P(C)C)[C@H](S(=O)(=O)c2nccnc2N)C1, C12H20N3O2PS

Vibrational wavenumbers, cm⁻¹: 22, 40, 51, 81, 92, 107, 129, 147, 164, 196, 205, 209, 222, 231, 240, 263, 271, 290, 312, 322, 345, 368, 404, 425, 428, 469, 493, 508, 539, 562, 581, 590, 613, 673, 690, 700, 728, 734, 796, 808, 827, 833, 859, 877, 900, 908, 912, 944, 949, 969, 980, 983, 1026, 1031, 1034, 1082, 1109, 1124, 1138, 1140, 1163, 1194, 1216, 1235, 1241, 1253, 1257, 1284, 1312, 1314, 1328, 1329, 1337, 1349, 1354, 1365, 1373, 1412, 1457, 1466, 1472, 1475, 1489, 1493, 1502, 1504, 1506, 1510, 1575, 1598, 1652, 2987, 3020, 3022, 3023, 3047, 3052, 3060, 3069, 3096, 3100, 3108, 3108, 3110, 3130, 3134, 3143, 3177, 3204, 3560, 3705
Zero-point energy: 8.713 eV
Entropy at 298.15 K (vibrations below 60 cm^-1 counted as 60): 596.0 J/(mol K)
Rotational constants (GHz): 0.386, 0.316, 0.272

39
C12H20N3O2PS
N 3.765 -0.540 -0.786
H -3.503 -2.766 -0.463
H -2.083 0.964 0.181
H -1.728 3.249 1.047
H 4.165 1.548 0.361
H -0.867 -2.441 1.447
H 2.033 -3.363 -1.372
H 3.993 -2.016 -2.191
H -3.153 -1.974 -2.001
C -1.054 0.592 0.095
N 1.568 -1.992 0.104
C 1.909 -0.845 0.670
C 3.399 -1.681 -1.351
C -1.460 -1.631 1.032
S 0.837 -0.381 2.010
H -0.251 4.214 0.883
C 3.042 -0.099 0.258
H -1.033 -2.573 -0.872
H -0.652 2.133 -2.544
H -1.549 -0.058 -1.928
C -0.998 -0.417 -1.058
O 1.213 0.950 2.430
C -3.060 -1.881 -0.920
H -1.297 0.199 2.231
H -1.948 2.761 -1.502
H -0.515 3.746 -1.852
C -0.868 2.732 -1.662
H -0.302 2.896 2.056
O 0.840 -1.437 2.976
H 0.037 -0.569 -1.368
C -0.832 -0.264 1.356
N 3.483 1.017 0.871
H -2.444 -1.675 1.502
C -0.637 3.213 1.071
H 2.859 1.485 1.506
H -3.647 -1.015 -0.604
C -1.603 -1.720 -0.504
P 0.029 2.068 -0.200
C 2.311 -2.427 -0.910

### C[C@H]1C[C@@H](P(C)C)[C@H](S(=O)(=O)c2nccnc2N)C1, C12H20N3O2PS

Vibrational wavenumbers, cm⁻¹: 19, 26, 49, 61, 70, 106, 117, 137, 169, 195, 197, 209, 213, 224, 238, 249, 265, 275, 300, 319, 327, 361, 373, 400, 428, 450, 494, 512, 546, 576, 587, 602, 615, 641, 692, 699, 729, 734, 800, 822, 827, 861, 865, 878, 887, 908, 925, 936, 949, 953, 966, 984, 1019, 1034, 1061, 1092, 1108, 1127, 1134, 1142, 1164, 1185, 1195, 1231, 1258, 1259, 1265, 1278, 1306, 1318, 1327, 1336, 1343, 1346, 1362, 1369, 1400, 1418, 1458, 1460, 1466, 1475, 1479, 1484, 1499, 1503, 1504, 1508, 1576, 1600, 1650, 3003, 3023, 3028, 3031, 3033, 3036, 3057, 3089, 3093, 3097, 3104, 3110, 3112, 3119, 3127, 3133, 3182, 3211, 3562, 3713
Zero-point energy: 8.701 eV
Entropy at 298.15 K (vibrations below 60 cm^-1 counted as 60): 607.1 J/(mol K)
Rotational constants (GHz): 0.533, 0.213, 0.187

39
C12H20N3O2PS
C -0.390 -1.256 -0.761
H -2.979 -0.743 3.560
H 1.014 -0.588 0.792
H -0.118 -2.261 -0.432
H -2.365 -2.387 -2.448
H -0.096 1.869 3.310
C -2.216 -0.921 0.725
H -2.162 -0.185 -1.286
H -2.040 -0.135 4.921
H 0.059 -1.098 -1.743
N 1.368 2.284 -3.325
C 4.178 0.275 -2.757
C -1.083 -0.033 1.274
O -0.487 1.718 -1.352
P -0.619 -0.514 2.998
H -1.390 1.017 1.264
N 2.841 0.083 -0.821
H -2.190 -1.900 1.218
C 0.102 -0.257 0.294
H 1.566 2.487 -4.287
O 0.949 2.206 0.601
C 3.951 -0.235 -1.484
H -2.488 0.965 3.604
H 0.436 2.398 -2.961
N 3.325 1.085 -3.371
H -2.386 -3.210 -0.886
H -3.198 -0.486 0.905
C 0.410 0.921 3.491
C 1.982 0.892 -1.417
H 1.345 0.923 2.934
H 5.076 0.017 -3.303
H 0.643 0.831 4.552
C -2.184 -0.055 3.844
C -1.911 -1.109 -0.760
H -3.717 -2.147 -1.344
C 2.205 1.421 -2.712
C -2.637 -2.278 -1.398
S 0.551 1.302 -0.437
H 4.653 -0.897 -1.000